## Heats of reaction (calculated, gas phase, 298.15 K, machine-learned potential, ±0.8 kcal/mol)

reaction: heat of reaction (kcal/mol)
OCCC1CN1C1CO1 + chlorine, ClCl ⇌ OCC(Cl)C1CN1C1CO1 + hydrogen chloride, Cl: -30.8
C=CC=C(CCl)C(=O)c1ccccc1 + 1,3-butadiene, C=CC=C ⇌ O=C(C(=CC1CC=CCC1)CCl)c1ccccc1: -36.4
COC1CCC(N)C(C(C)C)C1 + methane, C ⇌ ethane, CC + CCC1CC(OC)CCC1N: 3.8
N=C(O)Cc1ccc(Cl)cc1 + nitric acid, O[N+](=O)[O-] ⇌ N=C(O)Cc1ccc(Cl)cc1[N+](=O)[O-] + water, O: -26.0
CC(C)(C)c1ccncc1Br + hydrogen chloride, Cl ⇌ CC(C)(C)c1ccncc1Cl + hydrogen bromide, Br: 0.5
N#Cc1cccc(C=CCCO)c1 + chlorine, ClCl ⇌ N#Cc1ccc(Cl)c(C=CCCO)c1 + hydrogen chloride, Cl: -27.7
BrC(CCCc1ccccc1)C1CC1 + methane, C ⇌ BrCCCCc1ccccc1 + methylcyclopropane, CC1CC1: 6.7
C[Si](C)(C)CC(N)(C#N)C(N)=O + water, O ⇌ C[Si](C)(C)CC(N)(C#N)C(=O)O + ammonia, N: 5.3